# Tautomeric equilibria (calculated, isolated molecules, 298.15 K, machine-learned potential, ±0.5 kcal/mol)

tautomer A	tautomer B	ΔH (A to B) (kcal/mol)	ΔG (A to B) (kcal/mol)
CC(C)c1ccnc(C(N)=O)c1	CC(C)c1ccnc(C(=N)O)c1	11.5	12.1
CCc1cc(C(=O)OC)ccn1	C=CC1=CC(C(=O)OC)C=CN1	31.3	31.1
CCc1cc(C(=O)OC)ccn1	C=CC1=CC(=C(O)OC)C=CN1	47.9	47.3
CCc1cc(C(=O)OC)ccn1	CC=C1C=C(C(=O)OC)C=CN1	19.8	19.4
CCc1cc(C(C)(C)C)ccn1	CC=C1C=C(C(C)(C)C)C=CN1	20.9	20.5